## Isomers of C8H12O2, computed (isolated molecules, 298.15 K, from a machine-learned potential, ±0.2 kcal/mol)

isomer	ΔH relative to the lowest isomer listed (kcal/mol)
C=CCOC/C=C/C(C)=O	0.0
C=CCOC/C=C\C(C)=O	0.8